# Reaction energies, calculated (isolated molecules, 298.15 K, from a machine-learned potential, ±0.6 kcal/mol)

{"reaction": "CCC(O)COC(C)=O = CCC(=O)COC(C)=O + hydrogen ([H][H])", "reaction_enthalpy_kcal_per_mol": 15.9}
{"reaction": "CCC(O)CP(=O)(O)O + chlorine (ClCl) = CC(Cl)C(O)CP(=O)(O)O + hydrogen chloride (Cl)", "reaction_enthalpy_kcal_per_mol": -31.2}
{"reaction": "CCC(O)CS(C)(=O)=O + methane (C) = CCC(C)O + dimethyl sulfone (CS(C)(=O)=O)", "reaction_enthalpy_kcal_per_mol": 4.9}